**Calculated conformers of CCO[C@@H]1CCCCC[C@@H]1C(C)(C)C (isolated molecules, atoms numbered as in the SMILES, hydrogens last, machine-learned potential, ±0.1 kcal/mol)**

conformer,shape,energy above the lowest (kcal/mol)
1,C1-C2-O3-C4 -174°; C2-O3-C4-C5 -73°; C9-C10-C11-C12 162°,0.00
2,C1-C2-O3-C4 -172°; C2-O3-C4-C5 -69°; C9-C10-C11-C12 -49°,0.51
3,C1-C2-O3-C4 -178°; C2-O3-C4-C5 -73°; C9-C10-C11-C12 70°,1.24
4,C1-C2-O3-C4 105°; C2-O3-C4-C5 -78°; C9-C10-C11-C12 -77°,2.08
5,C1-C2-O3-C4 73°; C2-O3-C4-C5 -98°; C9-C10-C11-C12 67°,3.41